Calculated reaction thermochemistry (gas phase, 298.15 K, from a machine-learned potential, ±0.6 kcal/mol):

reaction: heat of reaction (kcal/mol)
CNc1cccnc1 + O[N+](=O)[O-] → CNc1cnccc1[N+](=O)[O-] + O: -30.9
CNc1cccnc1 + ClCl → CNc1ccc(Cl)nc1 + Cl: -30.5
CNc1cccnc1 + ClCl → ClCNc1cccnc1 + Cl: -32.0
CNc1cccnc1 + ClCl → CNc1cncc(Cl)c1 + Cl: -29.2
CNc1cccnn1 + ClCl → CNc1cc(Cl)cnn1 + Cl: -28.9
CNc1cccnn1 + O[N+](=O)[O-] → CNc1cc([N+](=O)[O-])cnn1 + O: -27.2
CNc1cccnn1 + O[N+](=O)[O-] → CNc1ccc([N+](=O)[O-])nn1 + O: -28.0
CNc1cccnn1 + ClCl → ClCNc1cccnn1 + Cl: -31.0
CNc1cccs1 + ClCl → ClCNc1cccs1 + Cl: -31.1
CNc1cccs1 + O[N+](=O)[O-] → CNc1sccc1[N+](=O)[O-] + O: -36.2
CNc1cccs1 + O[N+](=O)[O-] → CNc1ccc([N+](=O)[O-])s1 + O: -29.2
CNc1cccs1 + ClCl → CNc1ccc(Cl)s1 + Cl: -25.4
CNc1ccnc(S)c1 + ClCl → CNc1cc(S)ncc1Cl + Cl: -29.8
CNc1ccnc(S)c1 + ClCl → CNc1cc(S)nc(Cl)c1 + Cl: -30.9
CNc1ccnc(S)c1 + O[N+](=O)[O-] → CNc1ccnc(S)c1[N+](=O)[O-] + O: -29.1
CNc1ccnc(S)c1 + ClCl → Sc1cc(NCCl)ccn1 + Cl: -30.9
CNc1ccncc1 + ClCl → CNc1ccnc(Cl)c1 + Cl: -31.6
CNc1ccncc1 + ClCl → ClCNc1ccncc1 + Cl: -31.3
CNc1ccncc1 + O[N+](=O)[O-] → CNc1ccnc([N+](=O)[O-])c1 + O: -30.2
CNc1ccncc1 + O[N+](=O)[O-] → CNc1ccncc1[N+](=O)[O-] + O: -31.9
CNc1ccncn1 + ClCl → CNc1ncncc1Cl + Cl: -29.4
CNc1ccncn1 + O[N+](=O)[O-] → CNc1ccnc([N+](=O)[O-])n1 + O: -26.8
CNc1ccncn1 + O[N+](=O)[O-] → CNc1ncncc1[N+](=O)[O-] + O: -30.5
CNc1ccncn1 + ClCl → CNc1cc(Cl)ncn1 + Cl: -31.4
CNc1ccnnc1 + ClCl → ClCNc1ccnnc1 + Cl: -30.6
CNc1ccnnc1 + ClCl → CNc1ccnnc1Cl + Cl: -31.6
CNc1ccnnc1 + ClCl → CNc1cnnc(Cl)c1 + Cl: -30.0
CNc1ccnnc1 + O[N+](=O)[O-] → CNc1cnncc1[N+](=O)[O-] + O: -29.7